Effects of one substituent (computed, gas phase, 298.15 K, from a machine-learned potential, ±3 kJ/mol)

Hydrogenation of the C#C bond to C=C with [H][H]:

| substituent | molecule | product | reaction enthalpy (kJ/mol) |
| --- | --- | --- | --- |
| nitro | COC(=O)CC#CC[N+](=O)[O-] | COC(=O)CC=CC[N+](=O)[O-] | -186 |
| chloro | COC(=O)CC#CCCl | COC(=O)CC=CCCl | -184 |
| cyano | COC(=O)CC#CCC#N | COC(=O)CC=CCC#N | -183 |
| bromo | COC(=O)CC#CCBr | COC(=O)CC=CCBr | -183 |
| fluoro | COC(=O)CC#CCF | COC(=O)CC=CCF | -182 |
| acetoxy | COC(=O)CC#CCOC(C)=O | COC(=O)CC=CCOC(C)=O | -182 |
| mercapto | COC(=O)CC#CCS | COC(=O)CC=CCS | -180 |
| hydroxy | COC(=O)CC#CCO | COC(=O)CC=CCO | -180 |
| trifluoromethyl | COC(=O)CC#CCC(F)(F)F | COC(=O)CC=CCC(F)(F)F | -179 |
| methoxycarbonyl | COC(=O)CC#CCC(=O)OC | COC(=O)CC=CCC(=O)OC | -179 |
| methylsulfonyl | COC(=O)CC#CCS(C)(=O)=O | COC(=O)CC=CCS(C)(=O)=O | -179 |
| acetamido | COC(=O)CC#CCNC(C)=O | COC(=O)CC=CCNC(C)=O | -178 |
| methylthio | COC(=O)CC#CCSC | COC(=O)CC=CCSC | -177 |
| phenyl | COC(=O)CC#CCc1ccccc1 | COC(=O)CC=CCc1ccccc1 | -176 |
| methoxy | COCC#CCC(=O)OC | COCC=CCC(=O)OC | -176 |
| dimethylamino | COC(=O)CC#CCN(C)C | COC(=O)CC=CCN(C)C | -175 |
| formyl | COC(=O)CC#CCC=O | COC(=O)CC=CCC=O | -174 |
| amino | COC(=O)CC#CCN | COC(=O)CC=CCN | -173 |
| carboxy | COC(=O)CC#CCC(=O)O | COC(=O)CC=CCC(=O)O | -173 |
| benzyl | COC(=O)CC#CCCc1ccccc1 | COC(=O)CC=CCCc1ccccc1 | -170 |
| methyl | CCC#CCC(=O)OC | CCC=CCC(=O)OC | -170 |
| acetyl | COC(=O)CC#CCC(C)=O | COC(=O)CC=CCC(C)=O | -170 |
| H | CC#CCC(=O)OC | CC=CCC(=O)OC | -169 |
| cyclopropyl | COC(=O)CC#CCC1CC1 | COC(=O)CC=CCC1CC1 | -168 |
| vinyl | C=CCC#CCC(=O)OC | C=CCC=CCC(=O)OC | -167 |
| ethyl | CCCC#CCC(=O)OC | CCCC=CCC(=O)OC | -167 |
| hydroxymethyl | COC(=O)CC#CCCO | COC(=O)CC=CCCO | -167 |
| isopropyl | COC(=O)CC#CCC(C)C | COC(=O)CC=CCC(C)C | -167 |
| aminomethyl | COC(=O)CC#CCCN | COC(=O)CC=CCCN | -166 |
| carbamoyl | COC(=O)CC#CCC(N)=O | COC(=O)CC=CCC(N)=O | -165 |
| tert-butyl | COC(=O)CC#CCC(C)(C)C | COC(=O)CC=CCC(C)(C)C | -163 |

Hydrogenation of the C=O bond with [H][H]:

| substituent | molecule | product | reaction enthalpy (kJ/mol) |
| --- | --- | --- | --- |
| cyano | N#CCC(=O)CC(O)Cl | N#CCC(O)CC(O)Cl | -72 |
| 4-nitrophenyl | O=C(Cc1ccc([N+](=O)[O-])cc1)CC(O)Cl | O=[N+]([O-])c1ccc(CC(O)CC(O)Cl)cc1 | -70 |
| methoxymethyl | COCCC(=O)CC(O)Cl | COCCC(O)CC(O)Cl | -63 |
| H | CC(=O)CC(O)Cl | CC(O)CC(O)Cl | -62 |
| 4-methoxyphenyl | COc1ccc(CC(=O)CC(O)Cl)cc1 | COc1ccc(CC(O)CC(O)Cl)cc1 | -56 |
| 2-hydroxyethyl | O=C(CCCO)CC(O)Cl | OCCCC(O)CC(O)Cl | -46 |

Imine formation with methylamine with CN:

| substituent | molecule | product | reaction enthalpy (kJ/mol) |
| --- | --- | --- | --- |
| formyl | O=CC(C=O)Cc1ccco1 | CN=CC(C=O)Cc1ccco1 + O | -27 |
| 2-furyl | O=CC(Cc1ccco1)c1ccco1 | CN=CC(Cc1ccco1)c1ccco1 + O | -22 |
| isopropyl | CC(C)C(C=O)Cc1ccco1 | CN=CC(Cc1ccco1)C(C)C + O | -20 |
| methylthio | CSC(C=O)Cc1ccco1 | CN=CC(Cc1ccco1)SC + O | -20 |
| silyl | O=CC([SiH3])Cc1ccco1 | CN=CC([SiH3])Cc1ccco1 + O | -19 |
| allyl | C=CCC(C=O)Cc1ccco1 | C=CCC(C=NC)Cc1ccco1 + O | -18 |
| H | O=CCCc1ccco1 | CN=CCCc1ccco1 + O | -17 |